Calculated electron affinities of radicals (isolated molecules, 298.15 K, ±2 kJ/mol)

{"radical": "[C]#CC(O)C(O)CCCl", "anion": "[C-]#CC(O)C(O)CCCl", "electron_affinity_kj_per_mol": 358.4}
{"radical": "C#CC([O])C(O)CCCl", "anion": "C#CC([O-])C(O)CCCl", "electron_affinity_kj_per_mol": 294.9}
{"radical": "C#CC(O)C([O])CCCl", "anion": "C#CC(O)C([O-])CCCl", "electron_affinity_kj_per_mol": 296.2}
{"radical": "[C]#CCC(O)C(O)CC", "anion": "[C-]#CCC(O)C(O)CC", "electron_affinity_kj_per_mol": 332.3}
{"radical": "C#CCC([O])C(O)CC", "anion": "C#CCC([O-])C(O)CC", "electron_affinity_kj_per_mol": 265.9}
{"radical": "C#CCC(O)C([O])CC", "anion": "C#CCC(O)C([O-])CC", "electron_affinity_kj_per_mol": 260.8}